Conformers (computed, gas phase, atoms numbered as in the SMILES, hydrogens last, machine-learned potential, ±0.1 kcal/mol)

**CN(C)[C@@H]1CCSC[C@H]1C#Cc1ccc2ncccc2c1**

conformer: shape | energy above the lowest (kcal/mol)
1: C1-N2-C4-C5 56°; N2 on C4 equatorial; C10 on C9 equatorial | 0.00
2: C1-N2-C4-C5 -146°; N2 on C4 equatorial; C10 on C9 equatorial | 0.05
3: C1-N2-C4-C5 -177°; N2 on C4 axial; C10 on C9 axial | 0.62
4: C1-N2-C4-C5 -86°; N2 on C4 equatorial; C10 on C9 equatorial | 3.75
5: C1-N2-C4-C5 -75° | 4.50

**C=C/C=C(/Br)C(=O)CC#N**

1: C1-C2-C3-C4 -180°; C3-C4-C6-O7 12°; C4-C6-C8-C9 175° | 0.00
2: C1-C2-C3-C4 -180°; C3-C4-C6-O7 -29°; C4-C6-C8-C9 -57° | 0.08
3: C1-C2-C3-C4 -46°; C3-C4-C6-O7 134°; C4-C6-C8-C9 -15° | 4.63
4: C1-C2-C3-C4 52°; C3-C4-C6-O7 54°; C4-C6-C8-C9 49° | 4.84

**C=C/C=C(\Br)C(=O)CC#N**

1: C1-C2-C3-C4 -179°; C3-C4-C6-O7 1°; C4-C6-C8-C9 -180° | 0.00
2: C1-C2-C3-C4 -180°; C3-C4-C6-O7 12°; C4-C6-C8-C9 65° | 0.30
3: C1-C2-C3-C4 178°; C3-C4-C6-O7 -178°; C4-C6-C8-C9 64° | 0.48
4: C1-C2-C3-C4 179°; C3-C4-C6-O7 180°; C4-C6-C8-C9 178° | 1.52

**OB(O)Nc1nc(O)c(Cl)s1**

1: H12-O1-B2-O3 0°; O1-B2-O3-H13 -180°; O1-B2-N4-C5 -180°; B2-N4-C5-N6 0°; N6-C7-O8-H15 180°; hydrogen bond O3-H···N6 1.93 Å | 0.00
2: H12-O1-B2-O3 0°; O1-B2-O3-H13 180°; O1-B2-N4-C5 -180°; B2-N4-C5-N6 0°; N6-C7-O8-H15 -1°; hydrogen bond O3-H···N6 1.94 Å | 0.26
3: H12-O1-B2-O3 -1°; O1-B2-O3-H13 -1°; O1-B2-N4-C5 0°; B2-N4-C5-N6 179°; N6-C7-O8-H15 0° | 5.97
4: H12-O1-B2-O3 0°; O1-B2-O3-H13 0°; O1-B2-N4-C5 0°; B2-N4-C5-N6 180°; N6-C7-O8-H15 180° | 6.58